Geometry and vibrations, computed (isolated molecules, Å, at the energy minimum)

**COC(Cl)(CF)OC, C4H8ClFO2**

Harmonic vibrations (cm^-1): 105, 120, 142, 172, 187, 211, 249, 328, 336, 367, 384, 469, 604, 758, 840, 942, 1077, 1094, 1102, 1184, 1186, 1206, 1219, 1245, 1308, 1330, 1423, 1479, 1486, 1499, 1502, 1511, 1516, 1524, 3045, 3056, 3099, 3124, 3141, 3164, 3167, 3173
Zero-point energy: 78.7 kcal/mol
Entropy at 298.15 K (vibrations below 60 cm^-1 counted as 60): 394.5 J/(mol K)
Rotational constants (GHz): 1.820, 1.474, 1.290

16
COC(Cl)(CF)OC
H -0.1535 1.4214 -1.7874
O -0.5443 -0.7585 -0.0841
F 1.3378 0.0884 -1.9946
O 1.2787 0.1180 0.8447
H 1.9383 -0.5807 2.6096
Cl -0.8452 1.7086 0.8540
C 1.0156 -0.6154 2.0417
H -1.2251 -0.6587 -2.0417
H -2.2503 0.1591 -0.8230
C -1.6109 -0.6995 -1.0241
H 0.2132 -0.1386 2.6029
H 0.7508 -1.6435 1.8121
H 1.3766 1.8217 -0.9613
C 0.2078 0.3681 0.0610
H -2.1749 -1.6153 -0.8875
C 0.6854 1.0250 -1.2225

**O=C(N[C@@H]1CCCCS1)N[C@@]12CCCO[C@@H]1NCCCNC2, C15H28N4O2S**

Harmonic vibrations (cm^-1): 14, 45, 45, 61, 89, 96, 116, 123, 156, 172, 197, 229, 234, 245, 275, 293, 301, 306, 322, 331, 362, 387, 390, 394, 414, 422, 446, 468, 484, 494, 501, 523, 594, 603, 645, 671, 694, 699, 717, 726, 760, 778, 798, 808, 825, 853, 856, 891, 898, 905, 918, 919, 949, 974, 982, 983, 1003, 1023, 1046, 1054, 1057, 1084, 1091, 1103, 1105, 1115, 1132, 1142, 1146, 1172, 1180, 1194, 1201, 1216, 1225, 1238, 1242, 1251, 1268, 1275, 1283, 1298, 1301, 1317, 1327, 1333, 1341, 1350, 1361, 1373, 1377, 1378, 1379, 1390, 1394, 1396, 1405, 1409, 1418, 1432, 1463, 1473, 1477, 1483, 1484, 1490, 1492, 1496, 1497, 1500, 1503, 1515, 1516, 1523, 1575, 1748, 2878, 2933, 2943, 3014, 3017, 3032, 3038, 3039, 3040, 3049, 3053, 3055, 3071, 3079, 3081, 3082, 3083, 3092, 3093, 3102, 3107, 3114, 3128, 3133, 3509, 3536, 3555, 3640
Zero-point energy: 278.7 kcal/mol
Entropy at 298.15 K (vibrations below 60 cm^-1 counted as 60): 616.1 J/(mol K)
Rotational constants (GHz): 0.358, 0.206, 0.192

50
O=C(N[C@@H]1CCCCS1)N[C@@]12CCCO[C@@H]1NCCCNC2
N -0.1905 3.0162 1.2823
H -0.9025 -2.1569 -4.1383
O 0.3610 2.7051 -0.8816
H -0.1299 -3.9566 -0.9487
H -0.4263 2.2710 3.9536
H -1.2923 0.2222 1.9243
N 0.8656 -0.3007 0.1663
H 0.3565 1.0339 -2.0821
C 0.9737 1.9170 -1.8893
H -0.8448 1.3860 0.1254
H -2.9132 -3.7548 -1.4143
C 2.3905 1.5181 -1.4736
C -0.0687 -2.8722 -0.8429
C -1.2008 1.8893 3.2870
H -0.1263 -0.4788 0.0779
H -3.2204 -2.2355 -3.3469
C 2.5020 1.5436 0.0483
O 2.7766 -1.3849 0.8045
H 0.9693 2.5335 -2.7848
H -1.6673 3.8104 2.4768
H 3.3554 0.9592 0.3820
C 1.2287 1.0132 0.7079
H -1.1843 -3.6576 -3.2792
H -1.3793 -0.2336 3.6108
H 2.4537 0.5349 2.3907
C -2.8049 -2.6745 -1.2987
C -1.3840 2.8277 2.0999
H -2.3640 -0.9515 -2.4987
C -0.8727 0.4400 2.9197
H 1.6966 -3.3804 0.1689
H 0.1813 -1.1737 -2.1326
H -3.7485 -2.2853 -0.9195
C 0.0673 1.9865 0.3029
H -0.2637 3.8803 0.7643
N 0.5482 0.1477 3.0267
C -1.1035 -2.5733 -3.1509
C 1.4597 0.9486 2.2355
H 0.7133 -0.8344 2.8517
C 1.6393 -1.4074 0.3599
C -2.4274 -2.0349 -2.6236
H -2.1391 1.9039 3.8448
H -2.2245 2.4574 1.4930
H 2.6164 0.5194 -1.8502
H 3.1202 2.2029 -1.9048
H 0.9981 -2.6363 -2.6607
C 0.0692 -2.2538 -2.2304
S -1.6040 -2.3525 0.0165
N 1.0519 -2.6217 0.0316
H 2.6317 2.5700 0.3971
H 1.4570 1.9734 2.6013

**O=C(N[C@@H]1CCCCS1)N[C@]12CCCO[C@H]1NCCCNC2, C15H28N4O2S**

Harmonic vibrations (cm^-1): 20, 28, 44, 63, 77, 98, 104, 142, 153, 182, 189, 199, 212, 220, 278, 296, 304, 320, 322, 333, 336, 373, 383, 401, 414, 432, 447, 457, 483, 504, 523, 540, 552, 614, 635, 659, 687, 699, 729, 774, 784, 794, 813, 839, 842, 862, 866, 875, 898, 906, 914, 923, 948, 954, 982, 995, 1002, 1028, 1041, 1044, 1057, 1071, 1090, 1103, 1111, 1124, 1130, 1142, 1156, 1174, 1187, 1198, 1201, 1211, 1241, 1241, 1244, 1254, 1264, 1273, 1281, 1297, 1306, 1317, 1327, 1331, 1352, 1353, 1362, 1374, 1378, 1382, 1391, 1392, 1397, 1399, 1411, 1416, 1420, 1460, 1472, 1474, 1478, 1487, 1492, 1498, 1502, 1505, 1507, 1512, 1513, 1516, 1520, 1529, 1543, 1737, 2966, 2990, 2998, 3021, 3022, 3024, 3030, 3038, 3038, 3039, 3048, 3049, 3050, 3054, 3075, 3076, 3083, 3083, 3093, 3095, 3103, 3105, 3113, 3116, 3491, 3560, 3562, 3603
Zero-point energy: 279.0 kcal/mol
Entropy at 298.15 K (vibrations below 60 cm^-1 counted as 60): 621.4 J/(mol K)
Rotational constants (GHz): 0.521, 0.126, 0.114

50
O=C(N[C@@H]1CCCCS1)N[C@]12CCCO[C@H]1NCCCNC2
C -1.9664 2.1397 2.8586
C 0.5908 0.4130 -4.0185
H 1.2613 2.4399 -3.8183
H -4.2651 -0.1060 5.2757
C -3.2569 2.6820 3.4625
O -1.3925 1.0156 -0.2385
H 0.7695 -3.4471 -3.0987
H -2.8646 0.6231 1.6270
C -3.9641 0.4433 4.3847
H 3.0560 -3.8429 -2.5686
C -2.0934 0.6957 2.3930
S -2.5094 -0.4315 3.7580
C 0.3454 -0.8262 -2.0364
H -1.6769 2.7362 1.9908
H -0.6695 -2.4655 -1.4877
H 3.1303 -0.3683 -2.0604
H 2.7759 -2.1563 -2.8880
H 0.8614 0.2755 -5.0636
H -3.1248 3.7345 3.7155
H -4.0500 2.6380 2.7097
O 0.7650 -0.8514 -3.3963
C 1.2095 0.1561 -1.2066
H -2.9239 1.9722 5.4689
H 3.1418 -3.4501 -0.1463
H -1.1584 2.1957 3.5937
H -0.6682 -0.4144 -1.9887
H 0.0966 1.9047 -1.7380
H 4.3892 -2.6243 -1.0782
H -0.0963 0.0842 2.4482
H 1.7781 2.2296 -1.3377
C 3.3142 -2.6372 -0.8552
N 0.7207 0.1844 0.1669
H -0.4668 0.6999 -3.9661
C 2.5943 -2.9422 -2.1574
N 2.8984 -1.3908 -0.2052
H -4.7675 0.3528 3.6508
C -3.6952 1.9059 4.6986
H 1.1124 -0.6045 0.6710
H 3.5821 -1.1602 0.4992
C 1.1148 1.5390 -1.8623
H 3.1864 0.6299 -0.6181
H -4.6061 2.3495 5.1071
N -0.8742 0.1820 1.8158
C 1.1021 -3.2144 -2.0817
H 0.9342 -4.1035 -1.4704
C 2.6936 -0.2325 -1.0712
C -0.5713 0.4988 0.5058
C 1.4474 1.4718 -3.3501
N 0.2901 -2.1555 -1.4823
H 2.5000 1.2318 -3.5111

**CC(=O)N[C@@H]1C[C@@H]1C=O, C6H9NO2**

Harmonic vibrations (cm^-1): 27, 34, 95, 138, 199, 234, 276, 368, 421, 474, 538, 608, 640, 725, 766, 816, 865, 931, 969, 1020, 1036, 1060, 1066, 1088, 1099, 1130, 1191, 1244, 1290, 1377, 1400, 1412, 1430, 1481, 1482, 1498, 1567, 1739, 1753, 2969, 3060, 3146, 3146, 3148, 3200, 3225, 3248, 3616
Zero-point energy: 91.8 kcal/mol
Entropy at 298.15 K (vibrations below 60 cm^-1 counted as 60): 403.0 J/(mol K)
Rotational constants (GHz): 2.829, 1.109, 0.927

18
CC(=O)N[C@@H]1C[C@@H]1C=O
H 0.1201 1.4151 2.0457
O -1.2921 -0.3313 -2.1410
H -1.6800 1.2483 2.3595
O 1.7100 -0.5548 1.5271
C -0.6498 -0.6238 1.7321
H 0.6781 0.9030 -3.5118
H 1.1739 -0.7435 -3.1479
C -0.9574 0.2789 0.5177
H -1.4517 -1.2544 2.0844
H 0.9725 0.6227 -0.1798
C 0.7062 -1.1785 1.8144
H 0.7827 -2.2301 2.1316
C -0.8013 0.8847 1.8507
C -0.2091 0.0832 -1.7700
N 0.0231 0.4836 -0.4845
H -1.9431 0.1620 0.0976
H 1.8559 0.6071 -2.2179
C 0.9621 0.2280 -2.7079